Calculated forces (±0.009 eV/Å), one bond to hydrogen stretched or pressed. Atoms in the order of the SMILES, hydrogens last

molecule                       bond    relaxed length (Å)  length (Å)  force on H, away from its neighbour (eV/Å)  energy above the relaxed shape (eV)
O=C(F)CS                       C4–H7   1.088               1.305       -4.010                                      0.534
C=C(C)[C@@H]1CC[C@H](CCl)C1=O  C5–H18  1.091               1.004       3.667                                       0.147